**Enthalpies of isomers (computed, gas phase, 298.15 K)**

**C12H15ClN2O5S3 (±0.014 eV)**

isomer                                                         ΔH relative to the lowest isomer listed (eV)
NS(=O)(=O)[C@@H]1CC[C@@H]2S[C@@](Cl)(C(=O)Oc3ccns3)OCC[C@H]21  0.000
NS(=O)(=O)[C@@H]1CC[C@@H]2S[C@](Cl)(C(=O)Oc3ccns3)OCC[C@H]21   0.211
NS(=O)(=O)[C@@H]1CC[C@H]2S[C@@](Cl)(C(=O)Oc3ccns3)OCC[C@@H]12  0.242
NS(=O)(=O)[C@@H]1CC[C@@H]2S[C@](Cl)(C(=O)Oc3ccns3)OCC[C@@H]21  0.372

**C15H19N (±0.03 eV)**

isomer                                 ΔH relative to the lowest isomer listed (eV)
N#CC[C@H]1CC[C@H](Cc2ccccc2)CC1        0.000
CC(C)(C)c1ccc(Cc2ccccc2)[nH]1          0.082
CC(C)(C)c1c[nH]c2cc(C3CC3)ccc12        0.689
Cc1ccc([C@H]2C=C[C@@H](N(C)C)C=C2)cc1  1.545

**C15H13NO (±0.012 eV)**

isomer                          ΔH relative to the lowest isomer listed (eV)
Nc1ccc(-c2cccc(/C=C/C=O)c2)cc1  0.000
Nc1ccc(-c2cccc(/C=C\C=O)c2)cc1  0.160

**C10H9NO2 (±0.02 eV)**

isomer                            ΔH relative to the lowest isomer listed (eV)
O=C1C[C@@H](c2ccccc2)C(=O)N1      0.000
C=CC(=O)C(=O)c1ccc(N)cc1          1.743
O=C(C(=O)C1CC1)c1ccncc1           2.385
C#CC[C@@H]1C(=O)NC(=O)[C@H]1C#CC  3.372
C#CC[C@@H]1C(=O)N[C@H]1c1ccco1    3.707

**C8H11NO4 (±0.01 eV)**

isomer                     ΔH relative to the lowest isomer listed (eV)
COC(=O)/C=N\C(=O)CCC(C)=O  0.000
COC(=O)/C=N/C(=O)CCC(C)=O  0.033

**C17H36O3SSi (±0.014 eV)**

isomer                                                 ΔH relative to the lowest isomer listed (eV)
C[C@@H]1CCCCC[C@H]1[Si@@](C)(COCC(C)(C)C)CS(C)(=O)=O   0.000
C[C@@H]1CCCCC[C@H]1[Si@](C)(COCC(C)(C)C)CS(C)(=O)=O    0.028
C[C@@H]1CCCCC[C@@H]1[Si@](C)(COCC(C)(C)C)CS(C)(=O)=O   0.056
C[C@@H]1CCCCC[C@@H]1[Si@@](C)(COCC(C)(C)C)CS(C)(=O)=O  0.150

**C11H16F3NO5S (±0.013 eV)**

isomer                                                           ΔH relative to the lowest isomer listed (eV)
C[C@@]1(C(=O)O)C[C@@H](OC(F)(F)F)O[C@H](S)C[C@@H](C=O)[C@H]1N    0.000
C[C@@]1(C(=O)O)C[C@H](OC(F)(F)F)O[C@@H](S)C[C@@H](C=O)[C@H]1N    0.032
C[C@@]1(C(=O)O)C[C@@H](OC(F)(F)F)O[C@@H](S)C[C@@H](C=O)[C@@H]1N  0.068
C[C@@]1(C(=O)O)C[C@@H](OC(F)(F)F)O[C@H](S)C[C@H](C=O)[C@H]1N     0.151

**C14H11BClN3O3 (±0.04 eV)**

isomer                                   ΔH relative to the lowest isomer listed (eV)
C#Cc1cccc(C(=O)Nc2ncc(C)c(B(O)O)c2Cl)n1  0.000
Cc1cocc1/C=N/c1cc2c(B(O)O)cc(Cl)cc2nn1   0.496